Bonds broken and formed (calculated, gas phase, 298.15 K, bond dissociation enthalpies in kcal/mol, ±0.5 kcal/mol)

C=CCC(Cl)S(C)(=O)=O + chloromethane, CCl → CCC(Cl)S(C)(=O)=O + vinyl chloride, C=CCl: ΔH -0.9 kcal/mol
  broken: C-C in C=CCC(Cl)S(C)(=O)=O 101.1, C-Cl in chloromethane, CCl 83.6
  formed: C-C in CCC(Cl)S(C)(=O)=O 91.0, C-Cl in vinyl chloride, C=CCl 94.6

C=CCCC(C)Cl + chlorine, ClCl → CC(Cl)CCCl + vinyl chloride, C=CCl: ΔH -21.2 kcal/mol
  broken: C-C in C=CCCC(C)Cl 101.0, Cl-Cl in chlorine, ClCl 57.8
  formed: C-Cl in CC(Cl)CCCl 85.4, C-Cl in vinyl chloride, C=CCl 94.6

C=CCCC(Cl)Cc1ccccc1 + hydrogen bromide, Br → C=CCCC(Cl)CBr + benzene, c1ccccc1: ΔH 7.2 kcal/mol
  broken: C-C in C=CCCC(Cl)Cc1ccccc1 103.0, Br-H in hydrogen bromide, Br 87.2
  formed: C-Br in C=CCCC(Cl)CBr 70.4, C-H in benzene, c1ccccc1 112.6

CC#CC(Cl)CCO + hydrogen, [H][H] → CC#CCCl + ethanol, CCO: ΔH -6.2 kcal/mol
  broken: C-C in CC#CC(Cl)CCO 78.5, H-H in hydrogen, [H][H] 104.1
  formed: C-H in CC#CCCl 86.9, C-H in ethanol, CCO 101.9

CC#CC(Cl)CO + methane, C → CC#CC(C)CO + hydrogen chloride, Cl: ΔH -4.9 kcal/mol
  broken: C-Cl in CC#CC(Cl)CO 73.1, C-H in methane, C 104.7
  formed: C-C in CC#CC(C)CO 79.7, Cl-H in hydrogen chloride, Cl 103.0

CC#CCC(C)Cl + chlorine, ClCl → hydrogen chloride, Cl + CC#CC(Cl)C(C)Cl: ΔH -26.4 kcal/mol
  broken: H-C in CC#CCC(C)Cl 89.3, Cl-Cl in chlorine, ClCl 57.8
  formed: H-Cl in hydrogen chloride, Cl 103.0, C-Cl in CC#CC(Cl)C(C)Cl 70.5

CC(=O)CC(Cl)CC(C)=O + water, O → CC(=O)CC(Cl)CC(=O)CO + hydrogen, [H][H]: ΔH 21.2 kcal/mol
  broken: C-H in CC(=O)CC(Cl)CC(C)=O 95.8, O-H in water, O 118.6
  formed: C-O in CC(=O)CC(Cl)CC(=O)CO 89.1, H-H in hydrogen, [H][H] 104.1